# Computed reaction thermochemistry (gas phase, 298.15 K, machine-learned potential, ±0.04 eV)

reaction: heat of reaction (eV) | ΔG (eV)
N#Cc1cccc(C(=O)NCC2CC2)c1 + O[N+](=O)[O-] (nitric acid) ⇌ N#Cc1ccc([N+](=O)[O-])c(C(=O)NCC2CC2)c1 + O (water): -1.007 | -0.924
N#Cc1cccc(C(=O)NCC=O)c1 + O (water) ⇌ N#Cc1cccc(C(=O)NCC(O)O)c1: -0.341 | 0.182
N#Cc1cccc(C(=O)NCCN)c1 + ClCl (chlorine) ⇌ N#Cc1cccc(C(=O)NCCN)c1Cl + Cl (hydrogen chloride): -1.057 | -1.024
N#Cc1cccc(C(=O)NCF)c1 + ClCl (chlorine) ⇌ N#Cc1cccc(C(=O)NCF)c1Cl + Cl (hydrogen chloride): -1.072 | -1.035
N#Cc1cccc(C(=O)NCN)c1 + C (methane) ⇌ Cc1cccc(C#N)c1 + NCNC=O: 0.326 | 0.193
N#Cc1cccc(C(=O)NCO)c1 + C (methane) ⇌ Cc1cccc(C#N)c1 + O=CNCO: 0.333 | 0.200
N#Cc1cccc(C(=O)NCS)c1 + O[N+](=O)[O-] (nitric acid) ⇌ N#Cc1cccc(C(=O)NCS)c1[N+](=O)[O-] + O (water): -0.871 | -0.804
N#Cc1cccc(C(=O)NC[N+](=O)[O-])c1 + ClCl (chlorine) ⇌ N#Cc1cccc(C(=O)NC[N+](=O)[O-])c1Cl + Cl (hydrogen chloride): -1.058 | -1.028
N#Cc1cccc(C(=O)NCc2ccccc2)c1 + ClCl (chlorine) ⇌ N#Cc1cc(Cl)cc(C(=O)NCc2ccccc2)c1 + Cl (hydrogen chloride): -1.203 | -1.175
NC(=O)CNC(=O)c1cccc(Br)c1 + O (water) ⇌ N (ammonia) + O=C(O)CNC(=O)c1cccc(Br)c1: 0.091 | 0.066
NC(=O)CNC(=O)c1cccc(C(=O)O)c1 + ClCl (chlorine) ⇌ NC(=O)CNC(=O)c1ccc(Cl)c(C(=O)O)c1 + Cl (hydrogen chloride): -1.022 | -1.039
NC(=O)CNC(=O)c1cccc(C(F)(F)F)c1 + ClCl (chlorine) ⇌ NC(=O)CNC(=O)c1ccc(Cl)c(C(F)(F)F)c1 + Cl (hydrogen chloride): -1.141 | -1.149